Computed geometry and vibrations (gas phase, Å, at the energy minimum)

CC(C)(C)n1c(F)cnc1OC(=O)n1ncnn1, C9H11FN6O2

Harmonic vibrations (cm^-1): 24, 34, 45, 66, 79, 113, 165, 181, 210, 229, 254, 262, 283, 340, 342, 364, 384, 386, 407, 416, 462, 501, 585, 607, 644, 671, 681, 697, 714, 757, 788, 809, 845, 879, 906, 945, 955, 976, 981, 1013, 1027, 1068, 1079, 1125, 1148, 1176, 1192, 1207, 1269, 1274, 1282, 1286, 1300, 1319, 1393, 1411, 1412, 1421, 1440, 1467, 1486, 1498, 1502, 1506, 1512, 1521, 1536, 1575, 1646, 1881, 3048, 3049, 3054, 3124, 3125, 3130, 3149, 3151, 3154, 3288, 3299
Zero-point energy: 136.6 kcal/mol
Entropy at 298.15 K (vibrations below 60 cm^-1 counted as 60): 534.6 J/(mol K)
Rotational constants (GHz): 0.933, 0.258, 0.232

29
CC(C)(C)n1c(F)cnc1OC(=O)n1ncnn1 C9H11FN6O2
C 1.171 0.397 0.893
C 0.573 1.521 0.057
C 1.545 1.862 -1.071
C 0.316 2.723 0.963
N -0.725 1.116 -0.554
C -1.496 1.923 -1.366
F -1.098 3.151 -1.665
C -2.614 1.254 -1.734
N -2.577 -0.000 -1.157
C -1.471 -0.029 -0.491
O -1.100 -1.109 0.273
C -0.423 -2.055 -0.390
O -0.045 -2.040 -1.513
N -0.170 -3.133 0.504
N 0.448 -4.244 0.107
C 0.494 -4.922 1.231
N -0.067 -4.254 2.279
N -0.484 -3.123 1.810
H 1.448 -0.459 0.278
H 2.086 0.783 1.340
H 0.510 0.075 1.693
H 1.691 0.994 -1.713
H 1.187 2.691 -1.675
H 2.506 2.141 -0.641
H -0.378 2.454 1.758
H -0.091 3.565 0.409
H 1.256 3.035 1.417
H -3.422 1.584 -2.358
H 0.928 -5.901 1.315

CC(C)(C)n1cc(C(=O)n2cnnn2)nn1, C8H11N7O

Harmonic vibrations (cm^-1): 24, 39, 63, 90, 108, 161, 190, 213, 237, 258, 274, 304, 317, 341, 346, 376, 436, 458, 489, 577, 639, 647, 660, 717, 720, 773, 841, 876, 900, 902, 948, 956, 962, 975, 1021, 1034, 1056, 1064, 1068, 1098, 1104, 1188, 1210, 1232, 1252, 1277, 1291, 1318, 1333, 1382, 1408, 1410, 1426, 1436, 1478, 1482, 1497, 1498, 1506, 1508, 1513, 1532, 1554, 1800, 3043, 3046, 3049, 3122, 3126, 3127, 3134, 3144, 3147, 3307, 3330
Zero-point energy: 130.6 kcal/mol
Entropy at 298.15 K (vibrations below 60 cm^-1 counted as 60): 500.7 J/(mol K)
Rotational constants (GHz): 1.178, 0.296, 0.250

27
CC(C)(C)n1cc(C(=O)n2cnnn2)nn1 C8H11N7O
C 1.768 1.845 -1.810
C 0.950 1.815 -0.525
C 1.845 1.553 0.675
C 0.173 3.114 -0.342
N -0.031 0.714 -0.637
C -0.199 -0.375 0.124
C -1.266 -1.035 -0.455
C -1.968 -2.273 -0.125
O -2.922 -2.706 -0.708
N -1.471 -3.033 0.989
C -1.982 -4.191 1.459
N -1.266 -4.592 2.475
N -0.286 -3.648 2.629
N -0.398 -2.718 1.753
N -1.685 -0.311 -1.535
N -0.939 0.739 -1.641
H 2.497 2.653 -1.754
H 2.300 0.905 -1.949
H 1.122 2.012 -2.669
H 2.565 2.366 0.751
H 1.274 1.522 1.602
H 2.400 0.621 0.566
H -0.418 3.082 0.573
H 0.873 3.946 -0.275
H -0.494 3.280 -1.184
H 0.403 -0.611 0.978
H -2.842 -4.674 1.036

CC(C)(C)n1cc(C(F)(F)C(C)(C)C)cn1, C12H20F2N2

Harmonic vibrations (cm^-1): 22, 33, 58, 88, 119, 129, 211, 226, 231, 244, 258, 265, 272, 276, 281, 317, 334, 337, 341, 350, 359, 406, 426, 430, 456, 495, 542, 561, 610, 644, 677, 696, 823, 838, 843, 882, 945, 948, 955, 959, 961, 971, 971, 997, 1036, 1044, 1056, 1060, 1085, 1108, 1122, 1174, 1211, 1259, 1263, 1274, 1274, 1283, 1314, 1334, 1400, 1402, 1402, 1405, 1418, 1431, 1431, 1436, 1464, 1480, 1486, 1496, 1498, 1499, 1500, 1506, 1511, 1511, 1512, 1532, 1534, 1614, 3037, 3040, 3041, 3042, 3046, 3046, 3114, 3116, 3118, 3122, 3122, 3123, 3123, 3125, 3131, 3138, 3142, 3146, 3257, 3290
Zero-point energy: 193.7 kcal/mol
Entropy at 298.15 K (vibrations below 60 cm^-1 counted as 60): 544.2 J/(mol K)
Rotational constants (GHz): 1.122, 0.286, 0.280

36
CC(C)(C)n1cc(C(F)(F)C(C)(C)C)cn1 C12H20F2N2
C -2.464 2.724 -0.349
C -1.453 2.501 0.770
C -0.239 3.396 0.570
C -2.088 2.769 2.130
N -1.027 1.091 0.730
C 0.214 0.577 0.589
C 0.088 -0.796 0.640
C 1.180 -1.800 0.525
F 0.857 -2.875 1.311
F 2.319 -1.264 1.072
C 1.512 -2.308 -0.885
C 0.271 -2.951 -1.500
C 1.968 -1.136 -1.752
C 2.635 -3.341 -0.787
C -1.288 -1.015 0.820
N -1.958 0.131 0.875
H -2.007 2.532 -1.319
H -3.314 2.057 -0.226
H -2.814 3.755 -0.326
H 0.235 3.215 -0.394
H 0.495 3.256 1.362
H -0.567 4.433 0.595
H -2.936 2.107 2.285
H -1.364 2.601 2.928
H -2.428 3.802 2.179
H 1.087 1.191 0.480
H -0.089 -3.779 -0.890
H 0.523 -3.342 -2.486
H -0.535 -2.228 -1.618
H 2.240 -1.506 -2.740
H 1.173 -0.400 -1.874
H 2.839 -0.644 -1.321
H 2.877 -3.702 -1.787
H 2.334 -4.193 -0.180
H 3.533 -2.907 -0.353
H -1.809 -1.951 0.924

CC(C)(C)n1cc(Cl)c(C(N)=O)c1N, C9H14ClN3O

Harmonic vibrations (cm^-1): 32, 56, 78, 134, 171, 187, 199, 205, 215, 242, 274, 289, 322, 328, 349, 354, 366, 374, 407, 454, 471, 497, 568, 596, 619, 625, 683, 716, 726, 775, 789, 854, 872, 942, 948, 969, 1030, 1056, 1060, 1100, 1143, 1190, 1218, 1245, 1269, 1291, 1330, 1370, 1407, 1408, 1435, 1440, 1484, 1491, 1500, 1503, 1516, 1525, 1533, 1561, 1572, 1626, 1663, 1707, 3043, 3045, 3050, 3119, 3123, 3128, 3133, 3137, 3151, 3315, 3431, 3600, 3623, 3743
Zero-point energy: 144.4 kcal/mol
Entropy at 298.15 K (vibrations below 60 cm^-1 counted as 60): 503.7 J/(mol K)
Rotational constants (GHz): 0.931, 0.446, 0.323

28
CC(C)(C)n1cc(Cl)c(C(N)=O)c1N C9H14ClN3O
C 2.076 0.766 -1.284
C 1.568 0.661 0.154
C 2.291 -0.442 0.925
C 1.835 1.994 0.844
N 0.111 0.389 0.160
C -0.846 1.219 0.728
C -2.057 0.609 0.617
Cl -3.518 1.305 1.206
C -1.882 -0.642 -0.049
C -2.825 -1.679 -0.469
N -4.140 -1.466 -0.223
O -2.450 -2.706 -1.038
C -0.517 -0.730 -0.313
N 0.142 -1.807 -0.879
H 1.477 1.480 -1.847
H 2.065 -0.188 -1.806
H 3.110 1.111 -1.275
H 3.364 -0.251 0.907
H 2.099 -1.421 0.496
H 1.958 -0.449 1.962
H 1.494 1.986 1.877
H 2.910 2.163 0.846
H 1.364 2.823 0.316
H -0.605 2.169 1.161
H -4.778 -2.195 -0.483
H -4.464 -0.658 0.273
H 0.778 -1.564 -1.620
H -0.560 -2.475 -1.188

CC(C)(C)n1ccc(C#Cc2cnc3cnnnc3c2)c1, C16H15N5

Harmonic vibrations (cm^-1): 13, 24, 25, 38, 76, 102, 128, 167, 197, 202, 230, 247, 277, 321, 328, 329, 348, 357, 374, 399, 439, 456, 471, 479, 500, 537, 546, 557, 570, 609, 641, 644, 647, 692, 706, 745, 800, 800, 824, 836, 857, 884, 924, 940, 950, 954, 962, 969, 980, 994, 999, 1016, 1055, 1061, 1099, 1127, 1164, 1178, 1235, 1248, 1268, 1272, 1272, 1290, 1322, 1354, 1378, 1386, 1408, 1409, 1413, 1418, 1428, 1436, 1467, 1485, 1490, 1496, 1509, 1513, 1528, 1535, 1580, 1594, 1609, 1645, 2272, 3040, 3043, 3047, 3122, 3124, 3125, 3128, 3130, 3132, 3177, 3187, 3215, 3262, 3273, 3296
Zero-point energy: 177.8 kcal/mol
Entropy at 298.15 K (vibrations below 60 cm^-1 counted as 60): 574.6 J/(mol K)
Rotational constants (GHz): 1.131, 0.089, 0.084

36
CC(C)(C)n1ccc(C#Cc2cnc3cnnnc3c2)c1 C16H15N5
C -5.252 0.922 -0.328
C -4.106 -0.037 -0.616
C -4.038 -0.320 -2.115
C -4.320 -1.329 0.166
N -2.828 0.570 -0.193
C -2.625 1.856 0.250
C -1.288 2.037 0.487
C -0.640 0.808 0.172
C 0.741 0.523 0.268
C 1.928 0.289 0.356
C 3.322 0.054 0.482
C 4.178 1.143 0.850
N 5.475 1.059 1.005
C 6.024 -0.167 0.793
C 7.407 -0.384 0.930
N 7.958 -1.558 0.735
N 7.170 -2.621 0.385
N 5.897 -2.505 0.237
C 5.287 -1.294 0.431
C 3.893 -1.182 0.269
C -1.626 -0.069 -0.245
H -5.149 1.849 -0.890
H -6.184 0.448 -0.631
H -5.318 1.154 0.734
H -4.975 -0.764 -2.451
H -3.870 0.603 -2.668
H -3.230 -1.011 -2.346
H -4.345 -1.128 1.236
H -5.267 -1.781 -0.127
H -3.528 -2.050 -0.030
H -3.441 2.543 0.371
H -0.818 2.935 0.847
H 3.725 2.113 1.015
H 8.065 0.431 1.206
H 3.311 -2.048 -0.011
H -1.534 -1.089 -0.572